# Calculated deprotonation enthalpies (isolated molecules, 298.15 K, from a machine-learned potential, ±0.4 kcal/mol)

## C#CCC(F)F

ion formed: atom | deprotonation enthalpy (kcal/mol)
[C-]#CCC(F)F: C | 372.7

## COCC(N)=S

COCC([NH-])=S: N | 345.2

## CN(C)CC(=O)CN

CN(C)CC(=O)[CH-]N: C | 361.9
CN(C)[CH-]C(=O)CN: C | 362.3
CN(C)CC(=O)C[NH-]: N | 383.6